## Vibrations, calculated (isolated molecules, harmonic)

### COCC[C@@H](O)[C@@H](O)Br, C5H11BrO3

Frequencies (harmonic, cm-1): 58, 91, 124, 163, 170, 228, 262, 272, 305, 329, 391, 420, 447, 522, 677, 734, 776, 858, 887, 966, 974, 1008, 1093, 1119, 1134, 1184, 1192, 1226, 1227, 1253, 1283, 1314, 1353, 1392, 1400, 1424, 1429, 1468, 1484, 1505, 1506, 1514, 1515, 3024, 3033, 3054, 3078, 3097, 3101, 3113, 3143, 3152, 3435, 3794
Zero-point energy: 4.569 eV
Entropy at 298.15 K (vibrations below 60 cm^-1 counted as 60): 424.2 J/(mol K)
Rotational constants (GHz): 1.340, 0.882, 0.669

### COCC[C@@H](O)[C@H](O)Br, C5H11BrO3

Frequencies (harmonic, cm-1): 46, 58, 83, 114, 161, 225, 235, 252, 280, 308, 328, 432, 458, 543, 563, 685, 729, 815, 892, 964, 1008, 1059, 1084, 1108, 1163, 1171, 1189, 1202, 1221, 1253, 1272, 1301, 1330, 1341, 1397, 1426, 1433, 1460, 1472, 1482, 1500, 1513, 1530, 2992, 2999, 3035, 3054, 3058, 3086, 3112, 3142, 3154, 3740, 3791
Zero-point energy: 4.541 eV
Entropy at 298.15 K (vibrations below 60 cm^-1 counted as 60): 441.0 J/(mol K)
Rotational constants (GHz): 2.244, 0.457, 0.414

### COCC[C@@H](O)[C@@H](O)CO, C6H14O4

Frequencies (harmonic, cm-1): 43, 63, 88, 130, 184, 202, 229, 250, 273, 309, 336, 362, 427, 479, 512, 556, 575, 663, 790, 826, 839, 922, 963, 980, 1008, 1066, 1099, 1114, 1136, 1153, 1164, 1188, 1218, 1225, 1246, 1268, 1295, 1313, 1337, 1383, 1390, 1410, 1424, 1434, 1464, 1468, 1473, 1487, 1501, 1510, 1514, 1531, 2986, 3002, 3008, 3026, 3028, 3043, 3052, 3070, 3096, 3111, 3149, 3732, 3745, 3775
Zero-point energy: 5.743 eV
Entropy at 298.15 K (vibrations below 60 cm^-1 counted as 60): 440.4 J/(mol K)
Rotational constants (GHz): 2.748, 0.621, 0.596